Bond dissociation enthalpies (calculated, gas phase, 298.15 K, some bonds left out, ±2 kJ/mol)

CS(=O)COC(=S)CCF

| bond | radicals formed | bond dissociation enthalpy (kJ/mol) |
| --- | --- | --- |
| C-S | C[S]=O + [CH2]OC(=S)CCF | 206.9 |
| C-S | methyl radical, [CH3] + O=[S]COC(=S)CCF | 226.8 |
| C-O | [CH2]S(C)=O + [O]C(=S)CCF | 252.8 |
| C-C | [CH2]C(=S)OCS(C)=O + [CH2]F | 335.6 |
| C-H | CS(=O)COC(=S)[CH]CF + hydrogen atom, [H] | 379.9 |
| C-C | CS(=O)CO[C]=S + [CH2]CF | 380.3 |
| C-H | CS(=O)[CH]OC(=S)CCF + hydrogen atom, [H] | 412.7 |
| C-H | CS(=O)COC(=S)C[CH]F + hydrogen atom, [H] | 418.3 |
| C-H | [CH2]S(=O)COC(=S)CCF + hydrogen atom, [H] | 424.8 |
| C-F | [CH2]CC(=S)OCS(C)=O + fluorine atom, [F] | 471.0 |

CS(=O)COC(=S)CCO

| bond | radicals formed | bond dissociation enthalpy (kJ/mol) |
| --- | --- | --- |
| C-S | C[S]=O + [CH2]OC(=S)CCO | 213.8 |
| C-S | methyl radical, [CH3] + O=[S]COC(=S)CCO | 232.6 |
| C-O | [CH2]S(C)=O + [O]C(=S)CCO | 260.0 |
| C-C | [CH2]C(=S)OCS(C)=O + [CH2]O | 332.3 |
| C-H | CS(=O)COC(=S)[CH]CO + hydrogen atom, [H] | 372.1 |
| C-C | CS(=O)CO[C]=S + [CH2]CO | 396.9 |
| C-H | CS(=O)COC(=S)C[CH]O + hydrogen atom, [H] | 406.9 |
| C-H | CS(=O)[CH]OC(=S)CCO + hydrogen atom, [H] | 410.9 |
| C-O | [CH2]CC(=S)OCS(C)=O + hydroxyl radical, [OH] | 411.3 |
| C-H | [CH2]S(=O)COC(=S)CCO + hydrogen atom, [H] | 423.0 |
| O-H | CS(=O)COC(=S)CC[O] + hydrogen atom, [H] | 454.5 |

CS(=O)COC(=S)Cc1ccc(C(F)(F)F)cc1

| bond | radicals formed | bond dissociation enthalpy (kJ/mol) |
| --- | --- | --- |
| C-S | C[S]=O + [CH2]OC(=S)Cc1ccc(C(F)(F)F)cc1 | 211.1 |
| C-S | methyl radical, [CH3] + O=[S]COC(=S)Cc1ccc(C(F)(F)F)cc1 | 230.6 |
| C-O | [CH2]S(C)=O + [O]C(=S)Cc1ccc(C(F)(F)F)cc1 | 258.2 |
| C-C | CS(=O)CO[C]=S + [CH2]c1ccc(C(F)(F)F)cc1 | 332.2 |
| C-H | CS(=O)COC(=S)[CH]c1ccc(C(F)(F)F)cc1 + hydrogen atom, [H] | 345.0 |
| C-C | [CH2]C(=S)OCS(C)=O + FC(F)(F)c1cc[c]cc1 | 389.0 |
| C-H | CS(=O)[CH]OC(=S)Cc1ccc(C(F)(F)F)cc1 + hydrogen atom, [H] | 413.5 |
| C-H | [CH2]S(=O)COC(=S)Cc1ccc(C(F)(F)F)cc1 + hydrogen atom, [H] | 421.0 |
| C-C | CS(=O)COC(=S)Cc1cc[c]cc1 + F[C](F)F | 462.1 |
| C-H | CS(=O)COC(=S)Cc1[c]cc(C(F)(F)F)cc1 + hydrogen atom, [H] | 476.5 |
| C-H | CS(=O)COC(=S)Cc1c[c]c(C(F)(F)F)cc1 + hydrogen atom, [H] | 478.5 |
| C-F | CS(=O)COC(=S)Cc1ccc([C](F)F)cc1 + fluorine atom, [F] | 498.0 |

CSCC(=S)OCBr

| bond | radicals formed | bond dissociation enthalpy (kJ/mol) |
| --- | --- | --- |
| C-O | CSCC([O])=S + [CH2]Br | 237.7 |
| C-S | C[S] + [CH2]C(=S)OCBr | 255.6 |
| C-Br | [CH2]OC(=S)CSC + bromine atom, [Br] | 282.1 |
| C-S | methyl radical, [CH3] + [S]CC(=S)OCBr | 315.4 |
| C-H | CS[CH]C(=S)OCBr + hydrogen atom, [H] | 340.2 |
| C-C | [CH2]SC + S=[C]OCBr | 348.4 |
| C-O | CSC[C]=S + [O]CBr | 383.3 |
| C-H | [CH2]SCC(=S)OCBr + hydrogen atom, [H] | 396.7 |
| C-H | CSCC(=S)O[CH]Br + hydrogen atom, [H] | 415.5 |

CSCOC(=S)CB(O)O

| bond | radicals formed | bond dissociation enthalpy (kJ/mol) |
| --- | --- | --- |
| C-O | [CH2]SC + [O]C(=S)CB(O)O | 233.3 |
| C-S | methyl radical, [CH3] + OB(O)CC(=S)OC[S] | 294.1 |
| C-S | C[S] + [CH2]OC(=S)CB(O)O | 303.2 |
| C-H | CSCOC(=S)[CH]B(O)O + hydrogen atom, [H] | 369.9 |
| C-C | CSCO[C]=S + [CH2]B(O)O | 373.5 |
| C-O | CSC[O] + OB(O)C[C]=S | 390.9 |
| C-H | CS[CH]OC(=S)CB(O)O + hydrogen atom, [H] | 395.9 |
| C-H | [CH2]SCOC(=S)CB(O)O + hydrogen atom, [H] | 401.5 |
| C-B | [CH2]C(=S)OCSC + O[B]O | 405.3 |
| O-H | CSCOC(=S)CB([O])O + hydrogen atom, [H] | 486.6 |
| B-O | CSCOC(=S)C[B]O + hydroxyl radical, [OH] | 627.8 |

CSCOC(=S)CC#N

| bond | radicals formed | bond dissociation enthalpy (kJ/mol) |
| --- | --- | --- |
| C-O | [CH2]SC + N#CCC([O])=S | 239.7 |
| C-S | methyl radical, [CH3] + N#CCC(=S)OC[S] | 302.4 |
| C-S | C[S] + [CH2]OC(=S)CC#N | 306.1 |
| C-C | CSCO[C]=S + [CH2]C#N | 332.8 |
| C-H | CSCOC(=S)[CH]C#N + hydrogen atom, [H] | 355.3 |
| C-H | CS[CH]OC(=S)CC#N + hydrogen atom, [H] | 394.4 |
| C-O | CSC[O] + N#CC[C]=S | 395.8 |
| C-H | [CH2]SCOC(=S)CC#N + hydrogen atom, [H] | 401.2 |
| C-C | [CH2]C(=S)OCSC + [C]#N | 445.8 |

CSCOC(=S)CCC(C)=O

| bond | radicals formed | bond dissociation enthalpy (kJ/mol) |
| --- | --- | --- |
| C-O | [CH2]SC + CC(=O)CCC([O])=S | 235.9 |
| C-S | C[S] + [CH2]OC(=S)CCC(C)=O | 301.4 |
| C-S | methyl radical, [CH3] + CC(=O)CCC(=S)OC[S] | 312.1 |
| C-C | [CH2]C(=S)OCSC + [CH2]C(C)=O | 312.6 |
| C-C | [CH2]CC(=S)OCSC + acetyl radical, C[C]=O | 359.4 |
| C-C | CSCOC(=S)CC[C]=O + methyl radical, [CH3] | 359.7 |
| C-H | CSCOC(=S)[CH]CC(C)=O + hydrogen atom, [H] | 371.2 |
| C-C | CSCO[C]=S + [CH2]CC(C)=O | 379.8 |
| C-O | CSC[O] + CC(=O)CC[C]=S | 389.7 |
| C-H | CSCOC(=S)C[CH]C(C)=O + hydrogen atom, [H] | 393.0 |
| C-H | CS[CH]OC(=S)CCC(C)=O + hydrogen atom, [H] | 395.0 |
| C-H | [CH2]SCOC(=S)CCC(C)=O + hydrogen atom, [H] | 399.0 |
| C-H | [CH2]C(=O)CCC(=S)OCSC + hydrogen atom, [H] | 404.0 |

CSCOC(=S)Cc1ccc(F)cc1

| bond | radicals formed | bond dissociation enthalpy (kJ/mol) |
| --- | --- | --- |
| C-O | [CH2]SC + [O]C(=S)Cc1ccc(F)cc1 | 241.6 |
| C-S | methyl radical, [CH3] + Fc1ccc(CC(=S)OC[S])cc1 | 298.6 |
| C-S | C[S] + [CH2]OC(=S)Cc1ccc(F)cc1 | 306.0 |
| C-C | CSCO[C]=S + [CH2]c1ccc(F)cc1 | 326.9 |
| C-H | CSCOC(=S)[CH]c1ccc(F)cc1 + hydrogen atom, [H] | 343.2 |
| C-C | [CH2]C(=S)OCSC + Fc1cc[c]cc1 | 390.6 |
| C-O | CSC[O] + Fc1ccc(C[C]=S)cc1 | 396.0 |
| C-H | CS[CH]OC(=S)Cc1ccc(F)cc1 + hydrogen atom, [H] | 399.1 |
| C-H | [CH2]SCOC(=S)Cc1ccc(F)cc1 + hydrogen atom, [H] | 399.5 |
| C-H | CSCOC(=S)Cc1[c]cc(F)cc1 + hydrogen atom, [H] | 475.9 |
| C-H | CSCOC(=S)Cc1c[c]c(F)cc1 + hydrogen atom, [H] | 482.1 |
| C-F | CSCOC(=S)Cc1cc[c]cc1 + fluorine atom, [F] | 529.4 |